**Bond strengths, computed (gas phase, 298.15 K, some bonds left out, ±1.8 kJ/mol)**

CC(N)(C#N)C=O

bond: radicals formed; bond dissociation enthalpy (kJ/mol)
C-C: methyl radical, [CH3] + N#C[C](N)C=O; 255
C-N: C[C](C#N)C=O + amino radical, [NH2]; 294
C-C: C[C](N)C=O + [C]#N; 373
C-C: C[C](N)C#N + formyl radical, [CH]=O; 267
C-H: [CH2]C(N)(C#N)C=O + hydrogen atom, [H]; 431
N-H: CC([NH])(C#N)C=O + hydrogen atom, [H]; 431
C-H: CC(N)([C]=O)C#N + hydrogen atom, [H]; 379

[C-]#[N+]CCC

C-C: [C-]#[N+][CH2] + ethyl radical, [CH2]C; 355
C-C: [C-]#[N+]C[CH2] + methyl radical, [CH3]; 384
C-H: [C-]#[N+][CH]CC + hydrogen atom, [H]; 392
C-H: [C-]#[N+]C[CH]C + hydrogen atom, [H]; 420
C-H: [C-]#[N+]CC[CH2] + hydrogen atom, [H]; 427

NC1C=CCC1

C-N: amino radical, [NH2] + [CH]1C=CCC1; 297
N-H: [NH]C1C=CCC1 + hydrogen atom, [H]; 419
C-H: N[C]1C=CCC1 + hydrogen atom, [H]; 329
C-H: NC1[C]=CCC1 + hydrogen atom, [H]; 476
C-H: NC1C=[C]CC1 + hydrogen atom, [H]; 472
C-H: NC1C=C[CH]C1 + hydrogen atom, [H]; 356
C-H: NC1[CH]CC=C1 + hydrogen atom, [H]; 408

CC(C)CCCOO

C-C: methyl radical, [CH3] + C[CH]CCCOO; 368
C-C: isopropyl radical, C[CH]C + [CH2]CCOO; 363
C-C: [CH2]C(C)C + [CH2]COO; 374
C-O: [CH2]CCC(C)C + [O]O; 293
O-O: CC(C)CCC[O] + hydroxyl radical, [OH]; 181
C-H: [CH2]C(C)CCCOO + hydrogen atom, [H]; 425
C-H: C[C](C)CCCOO + hydrogen atom, [H]; 404
C-H: CC(C)[CH]CCOO + hydrogen atom, [H]; 413
C-H: CC(C)C[CH]COO + hydrogen atom, [H]; 411
O-H: CC(C)CCCO[O] + hydrogen atom, [H]; 354

C#CC=CO

C-C: [C]#C + [CH]=CO; 598
C-O: [CH]=CC#C + hydroxyl radical, [OH]; 482
C-H: [C]#CC=CO + hydrogen atom, [H]; 519
C-H: C#C[C]=CO + hydrogen atom, [H]; 444
C-H: C#CC=[C]O + hydrogen atom, [H]; 478
O-H: C#CC=C[O] + hydrogen atom, [H]; 343

NC(=O)CC(N)CBr

C-N: amino radical, [NH2] + NC(CBr)C[C]=O; 419
C-C: N[C]=O + [CH2]C(N)CBr; 375
C-C: [CH2]C(N)=O + N[CH]CBr; 318
C-N: NC(=O)C[CH]CBr + amino radical, [NH2]; 359
C-C: N[CH]CC(N)=O + [CH2]Br; 351
C-Br: [CH2]C(N)CC(N)=O + bromine atom, [Br]; 303
N-H: [NH]C(=O)CC(N)CBr + hydrogen atom, [H]; 476
C-H: NC(=O)[CH]C(N)CBr + hydrogen atom, [H]; 405
C-H: N[C](CBr)CC(N)=O + hydrogen atom, [H]; 352
N-H: [NH]C(CBr)CC(N)=O + hydrogen atom, [H]; 425
C-H: NC(=O)CC(N)[CH]Br + hydrogen atom, [H]; 416

COCOCP(C)C

C-O: methyl radical, [CH3] + CP(C)COC[O]; 349
C-O: methoxy radical, C[O] + [CH2]OCP(C)C; 373
C-O: [CH2]OC + CP(C)C[O]; 340
C-O: COC[O] + [CH2]P(C)C; 329
C-P: [CH2]OCOC + C[P]C; 290
C-P: COCOC[P]C + methyl radical, [CH3]; 317
C-H: [CH2]OCOCP(C)C + hydrogen atom, [H]; 406
C-H: CO[CH]OCP(C)C + hydrogen atom, [H]; 408
C-H: COCO[CH]P(C)C + hydrogen atom, [H]; 388
C-H: [CH2]P(C)COCOC + hydrogen atom, [H]; 412

NC(=O)CC=C=O

C-N: amino radical, [NH2] + O=[C]CC=C=O; 411
C-C: N[C]=O + [CH2]C=C=O; 313
C-C: [CH2]C(N)=O + [CH]=C=O; 367
N-H: [NH]C(=O)CC=C=O + hydrogen atom, [H]; 467
C-H: NC(=O)[CH]C=C=O + hydrogen atom, [H]; 339
C-H: NC(=O)C[C]=C=O + hydrogen atom, [H]; 416